Computed positions (Å) and forces (eV/Å, ±0.009), distorted molecules. Atoms in the order of the SMILES, hydrogens last

# CN(Cc1ccco1)C(=O)CCCO

Energy above the relaxed shape: 3.937 eV

| atom | x (Å) | y (Å) | z (Å) | Fx (eV/Å) | Fy (eV/Å) | Fz (eV/Å) |
| --- | --- | --- | --- | --- | --- | --- |
| C1 | 0.658 | 1.414 | -2.334 | -5.220 | -4.768 | -7.185 |
| N2 | -0.365 | 0.734 | -1.529 | 1.227 | -0.674 | 0.224 |
| C3 | -0.907 | 1.560 | -0.506 | -3.815 | 4.470 | 1.260 |
| C4 | -0.032 | 1.768 | 0.712 | 1.169 | 1.399 | 0.285 |
| C5 | 1.089 | 1.095 | 1.193 | -2.117 | 1.514 | -0.760 |
| C6 | 1.505 | 1.912 | 2.333 | -0.113 | -1.901 | -0.677 |
| C7 | 0.681 | 2.962 | 2.466 | -0.154 | -0.308 | -1.266 |
| O8 | -0.258 | 3.009 | 1.460 | 0.713 | -2.586 | -0.706 |
| C9 | -0.368 | -0.667 | -1.414 | -0.077 | 1.110 | -1.775 |
| O10 | 0.201 | -1.435 | -2.216 | -0.841 | 1.647 | 1.390 |
| C11 | -1.284 | -1.094 | -0.321 | -1.231 | -2.653 | 2.315 |
| C12 | -1.023 | -2.599 | 0.003 | -1.424 | -2.995 | -2.650 |
| C13 | 0.189 | -2.925 | 0.822 | 1.823 | 0.928 | -2.379 |
| O14 | 1.370 | -2.146 | 0.149 | -1.604 | -1.531 | 2.804 |
| H15 | 1.069 | 0.516 | -3.044 | -0.933 | 1.928 | 1.564 |
| H16 | 0.133 | 2.073 | -3.149 | 1.134 | -0.678 | 1.993 |
| H17 | 1.478 | 1.735 | -1.939 | 4.284 | 2.547 | 3.179 |
| H18 | -1.141 | 2.765 | -1.061 | 0.887 | -3.543 | 1.667 |
| H19 | -2.067 | 1.366 | -0.016 | 3.103 | -0.071 | -1.999 |
| H20 | 1.456 | 0.175 | 0.689 | -0.039 | 0.717 | 0.972 |
| H21 | 2.191 | 1.506 | 3.026 | 0.832 | 0.369 | 0.632 |
| H22 | 0.738 | 3.784 | 3.124 | -0.289 | 0.600 | 0.521 |
| H23 | -2.386 | -1.166 | -0.602 | 1.406 | 0.986 | -0.028 |
| H24 | -1.161 | -0.514 | 0.664 | -0.198 | -0.708 | -1.693 |
| H25 | -1.942 | -3.147 | 0.461 | 1.363 | 1.243 | -0.562 |
| H26 | -0.907 | -3.232 | -1.115 | -0.305 | 1.956 | 3.077 |
| H27 | 0.394 | -4.002 | 0.857 | 0.140 | 0.302 | -0.334 |
| H28 | 0.073 | -2.614 | 1.825 | 0.322 | 0.873 | 1.016 |
| H29 | 1.176 | -2.242 | -0.774 | -0.045 | -0.168 | -0.881 |

# COCC1=C[C@H](c2ccc(N)cc2)C1

Energy above the relaxed shape: 7.377 eV

| atom | x (Å) | y (Å) | z (Å) | Fx (eV/Å) | Fy (eV/Å) | Fz (eV/Å) |
| --- | --- | --- | --- | --- | --- | --- |
| C1 | -0.393 | 3.228 | -1.731 | 0.219 | 2.518 | 5.703 |
| O2 | 0.452 | 2.783 | -2.591 | 3.333 | 0.748 | -5.531 |
| C3 | 0.092 | 1.634 | -3.313 | -8.518 | 4.438 | 6.235 |
| C4 | 0.261 | 0.646 | -2.433 | -0.240 | -10.919 | 6.614 |
| C5 | -0.478 | -0.493 | -1.987 | -2.192 | 2.489 | -3.103 |
| C6 | 0.521 | -1.134 | -1.067 | -0.834 | 0.612 | -0.008 |
| C7 | 0.056 | -1.283 | 0.397 | 3.193 | -2.828 | 2.365 |
| C8 | 0.776 | -2.298 | 1.266 | -0.651 | 1.006 | -5.584 |
| C9 | 0.553 | -2.384 | 2.602 | -0.917 | 0.674 | 0.469 |
| C10 | -0.263 | -1.551 | 3.230 | -3.838 | 7.561 | -1.277 |
| N11 | -0.614 | -1.453 | 4.585 | 12.255 | -10.712 | -3.089 |
| C12 | -0.787 | -0.302 | 2.362 | 0.208 | -4.713 | 11.306 |
| C13 | -0.747 | -0.347 | 1.148 | 2.832 | 1.079 | -13.533 |
| C14 | 1.405 | 0.086 | -1.513 | -1.414 | 2.979 | 3.318 |
| H15 | -0.293 | 2.511 | -0.903 | -1.008 | 0.546 | 0.892 |
| H16 | -0.002 | 4.256 | -1.386 | -0.515 | -1.496 | -0.162 |
| H17 | -1.398 | 3.418 | -1.943 | -1.808 | -0.221 | -1.172 |
| H18 | 0.651 | 1.559 | -4.000 | 7.418 | -0.596 | -9.739 |
| H19 | -0.977 | 1.656 | -3.623 | 0.520 | 0.245 | -0.208 |
| H20 | -1.580 | -0.742 | -2.367 | 2.287 | 0.146 | 1.138 |
| H21 | 1.001 | -2.044 | -1.465 | -0.529 | 0.074 | 0.389 |
| H22 | 1.434 | -3.070 | 0.731 | -0.954 | 1.329 | 0.900 |
| H23 | 0.855 | -3.043 | 3.297 | 2.049 | -3.187 | 1.372 |
| H24 | -0.474 | -2.526 | 4.979 | -0.749 | 3.944 | -0.661 |
| H25 | -1.329 | -1.085 | 4.856 | -10.437 | 5.232 | 3.318 |
| H26 | -1.505 | 0.313 | 2.754 | -1.094 | 1.820 | 1.838 |
| H27 | -0.959 | 0.557 | 0.470 | -0.687 | -1.232 | 1.219 |
| H28 | 1.575 | 0.776 | -0.554 | 0.069 | -1.238 | -2.104 |
| H29 | 2.293 | -0.205 | -1.952 | 1.998 | -0.297 | -0.907 |